## Conformers, calculated (gas phase, atoms numbered as in the SMILES, hydrogens last, ±0.004 eV)

### C#CC[C@@H]1N[C@@H]1C#CC

conformer: shape | relative energy (eV)
- 1: C2-C3-C4-N5 164° | 0.000
- 2: C2-C3-C4-N5 -76° | 0.005
- 3: C2-C3-C4-N5 -76° | 0.005
- 4: C2-C3-C4-N5 -78° | 0.005

### C#CC[C@@H]1N[C@H]1C#CC

- 1: C2-C3-C4-N5 157° | 0.000
- 2: C2-C3-C4-N5 -86° | 0.016
- 3: C2-C3-C4-N5 37° | 0.033
- 4: C2-C3-C4-N5 46° | 0.040
- 5: C2-C3-C4-N5 -77° | 0.107

### OCc1csc(C2CC2)n1

- 1: H11-O1-C2-C3 45°; O1-C2-C3-C4 130°; S5-C6-C7-C8 143° | 0.000
- 2: H11-O1-C2-C3 -67°; O1-C2-C3-C4 -10°; S5-C6-C7-C8 147° | 0.034
- 3: H11-O1-C2-C3 -179°; O1-C2-C3-C4 1°; S5-C6-C7-C8 -147° | 0.044

### COC(=O)OCN(c1cnno1)S(=O)(=O)c1nnns1

- 1: C1-O2-C3-O4 1°; O2-C3-O5-C6 -179°; C3-O5-C6-N7 -167°; O5-C6-N7-C8 80°; C6-N7-C8-C9 178° | 0.000
- 2: C1-O2-C3-O4 0°; O2-C3-O5-C6 179°; C3-O5-C6-N7 -180°; O5-C6-N7-C8 83°; C6-N7-C8-C9 -175° | 0.074
- 3: C1-O2-C3-O4 177°; O2-C3-O5-C6 176°; C3-O5-C6-N7 -160°; O5-C6-N7-C8 78°; C6-N7-C8-C9 167° | 0.119
- 4: C1-O2-C3-O4 0°; O2-C3-O5-C6 6°; C3-O5-C6-N7 179°; O5-C6-N7-C8 81°; C6-N7-C8-C9 -173° | 0.120

### c1csc([C@@H]2C[C@@H]2C2CCC2)c1

- 1: S3-C4-C5-C6 155°; C6-C7-C8-C9 91° | 0.000
- 2: S3-C4-C5-C6 145°; C6-C7-C8-C9 -22° | 0.032
- 3: S3-C4-C5-C6 -32°; C6-C7-C8-C9 -145° | 0.120

### c1csc([C@@H]2C[C@H]2C2CCC2)c1

- 1: S3-C4-C5-C6 150°; C6-C7-C8-C9 -95° | 0.000
- 2: S3-C4-C5-C6 -58°; C6-C7-C8-C9 162° | 0.015
- 3: S3-C4-C5-C6 149°; C6-C7-C8-C9 31° | 0.018
- 4: S3-C4-C5-C6 153°; C6-C7-C8-C9 37° | 0.022
- 5: S3-C4-C5-C6 -72°; C6-C7-C8-C9 -96° | 0.045